Bonds broken and formed, calculated (gas phase, 298.15 K, bond dissociation enthalpies in kJ/mol, ±1.9 kJ/mol):

NCOCC=O + N → NCC=O + NCO: ΔH -2 kJ/mol
  broken: C-O in NCOCC=O 319, N-H in N 449
  formed: C-N in NCC=O 332, O-H in NCO 438

NCOCCCO + F → NCOCF + CCO: ΔH 24 kJ/mol
  broken: C-C in NCOCCCO 365, F-H in F 570
  formed: C-F in NCOCF 485, C-H in CCO 426

O=C(O)COCBr + CCl → CC(Br)OCC(=O)O + Cl: ΔH -55 kJ/mol
  broken: C-H in O=C(O)COCBr 411, C-Cl in CCl 350
  formed: C-C in CC(Br)OCC(=O)O 385, H-Cl in Cl 431